**Vibrations of O=CN[C@@H]1C[C@H](C=O)CCN1, C7H12N2O2 (calculated, gas phase, harmonic)**

Vibrational wavenumbers, cm⁻¹: 49, 84, 100, 147, 174, 191, 254, 308, 346, 388, 415, 431, 486, 532, 564, 686, 793, 831, 844, 872, 929, 950, 985, 995, 1032, 1038, 1102, 1115, 1147, 1162, 1173, 1198, 1221, 1263, 1297, 1305, 1312, 1348, 1373, 1384, 1406, 1418, 1422, 1431, 1479, 1492, 1496, 1511, 1542, 1756, 1778, 2915, 2946, 2977, 2992, 3003, 3040, 3047, 3092, 3095, 3106, 3512, 3636
Zero-point energy: 514 kJ/mol
Entropy at 298.15 K (vibrations below 60 cm^-1 counted as 60): 425.4 J/(mol K)
Rotational constants (GHz): 2.250, 0.629, 0.519